Conformers of CC(=O)O[C@H]1C[C@H](C(F)(F)F)C(=O)O1, calculated (isolated molecules, atoms numbered as in the SMILES, hydrogens last, machine-learned potential, ±0.004 eV)

conformer: shape | ΔE (eV)
1: C1-C2-O4-C5 -176°; C2-O4-C5-C6 -58°; C6-C7-C8-F9 177° | 0.000
2: C1-C2-O4-C5 178°; C2-O4-C5-C6 84°; C6-C7-C8-F9 176° | 0.001
3: C1-C2-O4-C5 177°; C2-O4-C5-C6 161°; C6-C7-C8-F9 -55° | 0.046
4: C1-C2-O4-C5 177°; C2-O4-C5-C6 78°; C6-C7-C8-F9 -176° | 0.078